Dissociation curves, computed (isolated molecules, molecules kept rigid in the shapes that they have in contact, zero with the same shapes far apart, from a machine-learned potential, ±0.1 kcal/mol):

C=CCOC and C1CO1 (ethylene oxide), O···C

distance (Å)  interaction energy (kcal/mol)
2.90          -1.8
3.10          -4.3
3.30          -4.8
3.50          -4.5
3.70          -4.0
4.00          -3.0
4.30          -2.2
4.80          -1.3
5.30          -0.8
6.30          -0.4
7.30          -0.2
9.30          -0.1

CCCCC#N and Oc1ccccc1 (phenol), N···H

distance (Å)  interaction energy (kcal/mol)
1.76          -4.7
1.96          -8.1
2.16          -8.9
2.36          -8.5
2.56          -7.5
2.86          -6.0
3.16          -4.7
3.66          -3.1
4.16          -2.0
5.16          -1.0
6.16          -0.5
8.16          -0.2